# Tautomeric equilibria (calculated, isolated molecules, 298.15 K, from a machine-learned potential, ±3 kJ/mol)

tautomer A: tautomer B | ΔH (A to B) (kJ/mol) | ΔG (A to B) (kJ/mol)
- COC(=O)C=C(O)c1cccc(C(N)=O)c1: COC(=O)CC(=O)c1cccc(C(N)=O)c1 | 5 | 3
- COC(=O)C=C(O)c1cccc(C(=N)O)c1: COC(=O)CC(=O)c1cccc(C(N)=O)c1 | -44 | -47